Calculated reaction enthalpies from bond strengths (gas phase, 298.15 K, bond dissociation enthalpies in kJ/mol, ±3 kJ/mol)

CS(=O)c1cc(-c2ccccc2)no1 + chloromethane, CCl -> methane, C + O=S(CCl)c1cc(-c2ccccc2)no1
Broken: H-C in CS(=O)c1cc(-c2ccccc2)no1 431.2, C-Cl in chloromethane, CCl 349.7
Formed: H-C in methane, C 438.0, C-Cl in O=S(CCl)c1cc(-c2ccccc2)no1 340.1
ΔH = 780.9 - 778.1 = 2.8 kJ/mol

CSc1cc(-c2ccccc2)no1 + hydrogen chloride, Cl -> ClCSc1cc(-c2ccccc2)no1 + hydrogen, [H][H]
Broken: C-H in CSc1cc(-c2ccccc2)no1 399.5, Cl-H in hydrogen chloride, Cl 431.1
Formed: C-Cl in ClCSc1cc(-c2ccccc2)no1 318.4, H-H in hydrogen, [H][H] 435.4
ΔH = 830.6 - 753.8 = 76.8 kJ/mol